Geometry and vibrations of CC(C)c1[nH]ccc1C(N)=O, C8H12N2O, calculated (isolated molecules, Å, at the energy minimum):

Vibrational wavenumbers, cm⁻¹: 42, 76, 144, 152, 175, 229, 262, 279, 309, 362, 376, 411, 440, 521, 546, 560, 630, 644, 693, 695, 724, 796, 856, 898, 918, 933, 975, 1038, 1084, 1101, 1104, 1143, 1161, 1198, 1237, 1299, 1336, 1348, 1396, 1404, 1419, 1436, 1491, 1497, 1505, 1517, 1518, 1530, 1610, 1632, 1736, 3022, 3029, 3079, 3095, 3106, 3121, 3139, 3245, 3276, 3599, 3681, 3731
Zero-point energy: 122.2 kcal/mol
Entropy at 298.15 K (vibrations below 60 cm^-1 counted as 60): 429.5 J/(mol K)
Rotational constants (GHz): 1.505, 0.996, 0.662

23
CC(C)c1[nH]ccc1C(N)=O C8H12N2O
H -2.1272 -1.6224 -1.2026
H 0.3051 -2.4196 -0.4794
N 0.7223 -1.5088 -0.5185
H -2.3117 -0.2684 2.2907
H -0.7978 -1.1809 2.3085
H 1.3012 3.9508 -0.6510
C -1.3147 -0.3519 0.3727
C 0.6657 2.0971 -0.1705
H -0.7674 0.5909 2.2396
C 0.9705 0.6796 -0.4027
C 0.0800 -0.3567 -0.1733
H -1.7813 0.5667 0.0190
H 3.0895 0.6231 -1.1634
O -0.3157 2.4793 0.4491
H 2.6526 -2.0368 -1.2733
C -2.1258 -1.5486 -0.1154
C 1.9954 -1.2453 -0.9625
H 2.1945 2.6989 -1.4092
H -3.1575 -1.4568 0.2202
C 2.1803 0.1075 -0.9048
H -1.7440 -2.4861 0.2970
N 1.5800 2.9864 -0.6711
C -1.2938 -0.2980 1.9011